Conformers, computed (gas phase, atoms numbered as in the SMILES, hydrogens last, ±0.4 kJ/mol)

**COc1ccc(CC(=O)OC(=O)CP(C)C)cc1**

| conformer | shape | ΔE (kJ/mol) |
| --- | --- | --- |
| 1 | C1-O2-C3-C4 180°; C5-C6-C7-C8 -69°; C6-C7-C8-O9 124°; C7-C8-O10-C11 -48°; C8-O10-C11-O12 -8° | 0.00 |
| 2 | C1-O2-C3-C4 0°; C5-C6-C7-C8 -110°; C6-C7-C8-O9 -106°; C7-C8-O10-C11 -169°; C8-O10-C11-O12 -124° | 7.49 |
| 3 | C1-O2-C3-C4 1°; C5-C6-C7-C8 -112°; C6-C7-C8-O9 -136°; C7-C8-O10-C11 44°; C8-O10-C11-O12 29° | 7.92 |
| 4 | C1-O2-C3-C4 -180°; C5-C6-C7-C8 -57°; C6-C7-C8-O9 140°; C7-C8-O10-C11 -43°; C8-O10-C11-O12 -25° | 8.07 |
| 5 | C1-O2-C3-C4 2°; C5-C6-C7-C8 -69°; C6-C7-C8-O9 2°; C7-C8-O10-C11 -159°; C8-O10-C11-O12 -151° | 10.77 |

**C[S@](=O)C1=C[C@H]1[S@](C)=O**

| conformer | shape | ΔE (kJ/mol) |
| --- | --- | --- |
| 1 | C1-S2-C4-C5 -74°; C5-C6-S7-C8 148° | 0.00 |
| 2 | C1-S2-C4-C5 155°; C5-C6-S7-C8 -113° | 17.20 |
| 3 | C1-S2-C4-C5 -144°; C5-C6-S7-C8 -114° | 18.33 |

17
C[S@](=O)C1=C[C@H]1[S@](C)=O conformer 1, 0.00 kJ/mol
C -0.6855 0.7487 2.1933
S 0.7150 1.4426 1.3052
O 0.1820 2.2947 0.2218
C 1.1812 -0.0843 0.5587
C 1.6938 -1.2787 0.5584
C 1.1813 -0.7921 -0.7539
S -0.4275 -1.4038 -1.3291
C -0.8716 0.1064 -2.1896
O -1.2659 -1.4671 -0.1006
H -0.3013 0.0782 2.9604
H -1.3161 0.2101 1.4889
H -1.1960 1.5958 2.6457
H 2.1423 -2.1001 1.0830
H 1.8478 -0.5109 -1.5656
H -1.8840 -0.0275 -2.5621
H -0.1857 0.2475 -3.0245
H -0.8097 0.9404 -1.4900

17
C[S@](=O)C1=C[C@H]1[S@](C)=O conformer 2, 17.20 kJ/mol
C -2.2699 1.3410 -0.2413
S -0.8932 2.4487 0.0841
O -0.8930 3.5151 -0.9330
C 0.3358 1.2621 -0.3396
C 1.5278 0.9634 -0.7534
C 0.6725 -0.1975 -0.3330
S 0.8221 -0.9459 1.2903
C 1.4582 -2.5252 0.7253
O -0.5750 -1.1882 1.7399
H -2.1770 0.4823 0.4241
H -2.2523 1.0451 -1.2876
H -3.1703 1.9086 -0.0219
H 2.4701 1.2528 -1.1761
H 0.2120 -0.8695 -1.0570
H 2.4348 -2.3734 0.2681
H 0.7519 -2.9509 0.0145
H 1.5455 -3.1688 1.5965

17
C[S@](=O)C1=C[C@H]1[S@](C)=O conformer 3, 18.33 kJ/mol
C 1.6436 -2.1504 -0.0085
S 1.6031 -1.4321 1.6343
O 0.5442 -2.1257 2.3917
C 0.8928 0.1005 1.1091
C 0.7929 1.3891 1.2054
C -0.3531 0.6930 0.5198
S -0.4584 0.7246 -1.2726
C -1.9497 1.7197 -1.3549
O -0.8399 -0.6392 -1.7205
H 2.3510 -1.5890 -0.6182
H 0.6461 -2.1163 -0.4432
H 1.9878 -3.1736 0.1230
H 1.1585 2.3342 1.5588
H -1.3101 0.5509 1.0178
H -2.2100 1.8210 -2.4048
H -1.7575 2.6970 -0.9154
H -2.7412 1.1964 -0.8218